# Computed conformers of C/C=C/O (isolated molecules, atoms numbered as in the SMILES, hydrogens last, ±0.004 eV)

conformer: shape | ΔE (eV)
- 1: C2-C3-O4-H10 0° | 0.000
- 2: C2-C3-O4-H10 178° | 0.050

10
C/C=C/O conformer 1, 0.000 eV
C -1.063 0.159 -0.949
C 0.107 -0.341 -0.162
C 0.618 0.319 0.874
O 1.679 -0.072 1.639
H -0.804 0.309 -1.997
H -1.418 1.109 -0.552
H -1.893 -0.547 -0.919
H 0.553 -1.286 -0.457
H 0.220 1.264 1.215
H 2.001 -0.914 1.309

10
C/C=C/O conformer 2, 0.050 eV
C -0.701 -0.339 1.259
C -0.413 0.355 -0.034
C 0.633 0.055 -0.796
O 0.871 0.702 -1.981
H -0.692 0.360 2.095
H 0.040 -1.112 1.460
H -1.683 -0.812 1.244
H -1.082 1.138 -0.368
H 1.342 -0.717 -0.522
H 1.686 0.371 -2.357